Computed electron affinities of radicals (gas phase, 298.15 K, from a machine-learned potential, ±1.9 kJ/mol):

radical: anion | electron affinity (kJ/mol)
COCSC(=O)C[NH]: COCSC(=O)C[NH-] | 128
COCSC(=O)[CH]N: COCSC(=O)[CH-]N | 151
O=C1[CH]CC(CF)N1: O=C1[CH-]CC(CF)N1 | 157
CS[CH]C(=O)N(C)CF: CS[CH-]C(=O)N(C)CF | 186
O=C1OC[C]1CO: O=C1OC[C-]1CO | 218
O=C1[CH]CC(Br)O1: O=C1[CH-]CC(Br)O1 | 227
[O]CC1COC1=O: O=C1OCC1C[O-] | 244
O=C1CCC(CF)[N]1: O=C1CCC(CF)[N-]1 | 285
O=COC(=O)[CH]C(=O)O: O=COC(=O)[CH-]C(=O)O | 370
[O]C(=O)CC(=O)OC=O: O=COC(=O)CC(=O)[O-] | 415